# Computed effects of one substituent (isolated molecules, 298.15 K, from a machine-learned potential, ±0.6 kcal/mol)

## Bond dissociation enthalpy

substituent: molecule; product; bond dissociation enthalpy (kcal/mol)
carbamoyl: NC(=O)c1ccccc1; NC(=O)c1[c]cccc1 + [H]; 110.8
cyclopropyl: c1ccc(C2CC2)cc1; [c]1ccccc1C1CC1 + [H]; 112.0
4-fluorophenyl: Fc1ccc(-c2ccccc2)cc1; Fc1ccc(-c2[c]cccc2)cc1 + [H]; 112.5
4-chlorophenyl: Clc1ccc(-c2ccccc2)cc1; Clc1ccc(-c2[c]cccc2)cc1 + [H]; 112.5
4-(trifluoromethyl)phenyl: FC(F)(F)c1ccc(-c2ccccc2)cc1; FC(F)(F)c1ccc(-c2[c]cccc2)cc1 + [H]; 112.6
propargyl: C#CCc1ccccc1; C#CCc1[c]cccc1 + [H]; 112.9
methoxycarbonyl: COC(=O)c1ccccc1; COC(=O)c1[c]cccc1 + [H]; 113.7
trifluoromethoxy: FC(F)(F)Oc1ccccc1; FC(F)(F)Oc1[c]cccc1 + [H]; 113.9

4-aminophenyl: C=CCCC(Br)c1ccc(N)cc1; C=CC[CH]C(Br)c1ccc(N)cc1 + [H]; 96.4
H: C=CCCCBr; C=CC[CH]CBr + [H]; 96.5
methyl: C=CCCC(C)Br; C=CC[CH]C(C)Br + [H]; 96.6
acetamido: C=CCCC(Br)NC(C)=O; C=CC[CH]C(Br)NC(C)=O + [H]; 96.7
2-thienyl: C=CCCC(Br)c1cccs1; C=CC[CH]C(Br)c1cccs1 + [H]; 97.5
fluoro: C=CCCC(F)Br; C=CC[CH]C(F)Br + [H]; 98.1

## Proton affinity

substituent: molecule; product; proton affinity (kcal/mol)
chloro: CC(C)(C)C(=O)C(=O)Cl; CC(C)(C)C(=O)C(=[OH+])Cl; 178.2
H: CC(C)(C)C(=O)C=O; CC(C)(C)C(=O)C=[OH+]; 183.8
mercapto: CC(C)(C)C(=O)C(=O)S; CC(C)(C)C(=O)C(=[OH+])S; 187.8
methyl: CC(=O)C(=O)C(C)(C)C; CC(=[OH+])C(=O)C(C)(C)C; 192.5
allyl: C=CCC(=O)C(=O)C(C)(C)C; C=CCC(=[OH+])C(=O)C(C)(C)C; 194.1
isopropenyl: C=C(C)C(=O)C(=O)C(C)(C)C; C=C(C)C(=[OH+])C(=O)C(C)(C)C; 195.4
4-fluorophenyl: CC(C)(C)C(=O)C(=O)c1ccc(F)cc1; CC(C)(C)C(=O)C(=[OH+])c1ccc(F)cc1; 199.3
cyclopropyl: CC(C)(C)C(=O)C(=O)C1CC1; CC(C)(C)C(=O)C(=[OH+])C1CC1; 202.5